# Isomers (calculated, gas phase, 298.15 K)

## C9H21FN4 (±0.2 kcal/mol)

| isomer | relative enthalpy (kcal/mol) |
| --- | --- |
| CC(C)[C@H](N)[C@@H]1[C@H](N)[C@@H](N)NC[C@@H]1F | 4.5 |
| CC(C)[C@H](N)[C@H]1[C@@H](N)[C@H](N)NC[C@@H]1F | 1.8 |
| CC(C)[C@H](N)[C@H]1[C@@H](N)[C@@H](N)NC[C@H]1F | 1.7 |
| CC(C)[C@H](N)[C@@H]1[C@H](N)[C@H](N)NC[C@@H]1F | 0.0 |

## C15H22N2S2 (±0.8 kcal/mol)

| isomer | relative enthalpy (kcal/mol) |
| --- | --- |
| c1snc2c1[C@H](NC[C@]13CCCC[C@H]1SCC3)CC2 | 2.9 |
| N[C@H]1CSC[C@@H]2CSCC[C@]21NCc1ccccc1 | 0.0 |

## C11H13F3N4O3 (±0.3 kcal/mol)

| isomer | relative enthalpy (kcal/mol) |
| --- | --- |
| CN[C@H]1C[C@](OC(F)(F)F)(C(=O)OC)Cc2nncnc21 | 0.2 |
| CN[C@H]1C[C@@](OC(F)(F)F)(C(=O)OC)Cc2nncnc21 | 0.0 |

## C10H17FN4O3 (±0.3 kcal/mol)

| isomer | relative enthalpy (kcal/mol) |
| --- | --- |
| O=C[C@]12CCC[C@](F)(/C=N\O)[C@]1(NO)NCNC2 | 6.6 |
| O=C[C@]12CCC[C@](F)(/C=N/O)[C@@]1(NO)NCNC2 | 3.7 |
| O=C[C@]12CCC[C@](F)(/C=N\O)[C@@]1(NO)NCNC2 | 2.1 |
| O=C[C@]12CCC[C@@](F)(/C=N/O)[C@]1(NO)NCNC2 | 0.0 |

## C8H13N3Si (±0.5 kcal/mol)

| isomer | relative enthalpy (kcal/mol) |
| --- | --- |
| C#CCc1nncn1[Si](C)(C)C | 17.6 |
| C[Si](C)(C)c1cc(CC#N)[nH]n1 | 0.0 |

## C9H14N2 (±0.5 kcal/mol)

| isomer | relative enthalpy (kcal/mol) |
| --- | --- |
| C#C[C@H]1C[C@H]2C[C@@H](NN)[C@H]2C1 | 82.7 |
| CCc1cc(C)ccc1NN | 20.6 |
| c1[nH]cc2c1CCCCCN2 | 15.2 |
| c1cc2c([nH]1)CCCCCN2 | 13.8 |
| C=Cc1c[nH]c(C(C)(C)C)n1 | 6.3 |
| NCCc1cccc(CN)c1 | 5.9 |
| NCCCc1ccc(N)cc1 | 1.4 |
| CC(C)(C)Cc1ccncn1 | 0.0 |

## C7H10N2O2 (±0.5 kcal/mol)

| isomer | relative enthalpy (kcal/mol) |
| --- | --- |
| C#CC[C@H](CNC(C)=O)N=O | 58.8 |
| N#CCCN(C=O)C[C@H]1CO1 | 9.7 |
| C#CCCN(C=O)CC(N)=O | 0.0 |

## C8H11N (±0.19 kcal/mol)

| isomer | relative enthalpy (kcal/mol) |
| --- | --- |
| C#C/C=C(/CN)C1CC1 | 0.1 |
| C#C/C=C(\CN)C1CC1 | 0.0 |